Isomers, computed (isolated molecules, 298.15 K)

C13H15F2N5S (±0.9 kcal/mol):

isomer: relative enthalpy (kcal/mol)
- CN(C)c1c(N)ccc(CSc2cnncn2)c1C(F)F: 5.7
- CC(C)(C)/C(=C(\c1nnns1)C(F)F)c1cccc(N)n1: 0.0

C18H27N3O2S (±0.3 kcal/mol):

- NNc1cc[nH]c1OC(=O)[C@@H]1SCC[C@@H]2C[C@H]3CCCC[C@@H]3C[C@@H]21: 4.5
- NNc1cc[nH]c1OC(=O)[C@@H]1SCC[C@@H]2C[C@@H]3CCCC[C@@H]3C[C@H]21: 2.7
- NNc1cc[nH]c1OC(=O)[C@@H]1SCC[C@@H]2C[C@@H]3CCCC[C@H]3C[C@@H]21: 1.5
- NNc1cc[nH]c1OC(=O)[C@@H]1SCC[C@@H]2C[C@@H]3CCCC[C@H]3C[C@H]21: 0.0

C14H13NO3 (±0.8 kcal/mol):

- O=C(CCc1ccccc1)O/N=C\c1ccco1: 50.4
- COc1ccc(N(C(=O)O)c2ccccc2)cc1: 0.0

C9H9NO3 (±0.6 kcal/mol):

- O=NOCC(=O)Cc1ccccc1: 89.6
- O=Cc1cccc(CC[N+](=O)[O-])c1: 87.5
- O=C(O)C/C=C/C=N/c1ccco1: 47.7
- O=C(O)/C=C\[C@@H](O)c1ccncc1: 31.9
- CC(=O)Oc1ccccc1C(N)=O: 5.7
- CNC(=O)c1cccc(C(=O)O)c1: 0.0